# Computed reaction thermochemistry (gas phase, 298.15 K, ±3 kJ/mol)

reaction: type; ΔH (kJ/mol); Gibbs energy of reaction (kJ/mol)
- C#CC1C=N1 + C = C#C + CC1C=N1: exchange of groups with methane; 23; 23
- O=C1CCCC1CCO + ClCl = O=C1C(Cl)CCC1CCO + Cl: chlorination of a saturated carbon; -114; -110
- CSc1cccnc1 + ClCl = ClCSc1cccnc1 + Cl: chlorination of a saturated carbon; -112; -110
- CCC(N)CN(C)C + ClCl = CCC(N)(Cl)CN(C)C + Cl: chlorination of a saturated carbon; -151; -147
- N#CC1CCCC1OO + ClCl = N#CC1(Cl)CCCC1OO + Cl: chlorination of a saturated carbon; -102; -99
- BrCOCC1CO1 + ClCl = ClC1OC1COCBr + Cl: chlorination of a saturated carbon; -125; -123